Computed geometry (gas phase, Å, at the energy minimum)

16
C5H7N3Si
H 2.1294 3.3012 -0.5010
H 0.9148 3.5820 1.5547
C -2.0339 -2.4429 -0.7745
H -2.1778 0.0746 -0.6288
N -1.2166 0.1752 -0.3478
C 0.8514 -0.1990 0.2326
N -3.1502 -2.5210 -1.0633
H -0.4269 -2.8447 0.4880
C -0.6303 -2.2594 -0.4082
N -0.7256 1.3936 -0.0824
C 0.5480 1.1839 0.2750
H 2.8075 2.0874 1.4525
H 1.7862 -0.6759 0.4707
Si 1.6457 2.6198 0.7139
C -0.3113 -0.8130 -0.1724
H -0.0103 -2.6618 -1.2090
SMILES: N#CCc1cc([SiH3])n[nH]1

24
C7H13NO3
H 1.1966 1.2153 -1.0166
C 0.3171 -1.0626 0.0911
O -1.9580 2.5415 0.8160
H 2.3679 -0.4135 -0.3105
H 0.1054 3.3052 -1.4825
C -0.2860 0.3163 0.3868
H 2.2079 -2.0872 0.1959
H 0.0160 -3.0807 0.7971
H 2.0340 -0.7881 1.3829
N -1.5670 3.0216 -0.2457
O -0.0057 0.6540 1.7354
H -1.0426 -1.4159 -1.5655
C 0.2489 1.3960 -0.5256
H -1.4435 -2.0884 0.8369
C -0.3000 2.5772 -0.8003
H -0.5724 1.4048 1.9400
H 0.5128 -0.7441 -2.0641
C 0.0299 -1.4268 -1.3640
C 1.8210 -1.0807 0.3568
H -1.3681 0.2413 0.2403
H 0.4004 -2.4301 -1.5742
C -0.3651 -2.0803 1.0038
O -2.1672 3.8723 -0.8841
H -0.1824 -1.8471 2.0502
SMILES: CC(C)(C)[C@@H](O)/C=C\[N+](=O)[O-]